**Conformers, calculated (isolated molecules, atoms numbered as in the SMILES, hydrogens last, machine-learned potential, ±0.1 kcal/mol)**

CC#C[C@H](Br)Cc1ccc(C(F)(F)F)cc1

conformer	shape	relative energy (kcal/mol)
1	C3-C4-C6-C7 -64°; C4-C6-C7-C8 -85°; C9-C10-C11-F12 -87°	0.00
2	C3-C4-C6-C7 56°; C4-C6-C7-C8 94°; C9-C10-C11-F12 -148°	0.34
3	C3-C4-C6-C7 58°; C4-C6-C7-C8 -84°; C9-C10-C11-F12 -152°	0.41
4	C3-C4-C6-C7 -173°; C4-C6-C7-C8 -101°; C9-C10-C11-F12 151°	0.43

CN(C)/C=N/CN(C)C

conformer	shape	relative energy (kcal/mol)
1	C1-N2-C4-N5 9°; C4-N5-C6-N7 125°; N5-C6-N7-C8 63°	0.00
2	C1-N2-C4-N5 9°; C4-N5-C6-N7 -117°; N5-C6-N7-C8 62°	0.05
3	C1-N2-C4-N5 -157°; C4-N5-C6-N7 -118°; N5-C6-N7-C8 -61°	1.17

CN(C)/C=N\CN(C)C

conformer	shape	relative energy (kcal/mol)
1	C1-N2-C4-N5 167°; C4-N5-C6-N7 87°; N5-C6-N7-C8 58°	0.00
2	C1-N2-C4-N5 -50°; C4-N5-C6-N7 -149°; N5-C6-N7-C8 61°	0.05
3	C1-N2-C4-N5 32°; C4-N5-C6-N7 169°; N5-C6-N7-C8 63°	0.13
4	C1-N2-C4-N5 -49°; C4-N5-C6-N7 -153°; N5-C6-N7-C8 175°	1.27
5	C1-N2-C4-N5 28°; C4-N5-C6-N7 176°; N5-C6-N7-C8 -61°	1.44

C[Si](C)(C)[C@]12CCC[C@]1(CCc1cnco1)CSC2

conformer	shape	relative energy (kcal/mol)
1	C1-Si2-C5-C6 156°; C8-C9-C10-C11 -76°; C9-C10-C11-C12 162°; C10-C11-C12-C13 112°	0.00
2	C1-Si2-C5-C6 150°; C8-C9-C10-C11 -49°; C9-C10-C11-C12 -58°; C10-C11-C12-C13 -92°	0.55
3	C1-Si2-C5-C6 -169°; C8-C9-C10-C11 -91°; C9-C10-C11-C12 59°; C10-C11-C12-C13 -113°	0.83
4	C1-Si2-C5-C6 -51°; C8-C9-C10-C11 -81°; C9-C10-C11-C12 169°; C10-C11-C12-C13 -116°	0.95
5	C1-Si2-C5-C6 67°; C8-C9-C10-C11 -80°; C9-C10-C11-C12 167°; C10-C11-C12-C13 1°	0.98

Nc1ccc(O[C@H]2CCSC2)n1/C=N\c1ccc2cnncc2c1

conformer	shape	relative energy (kcal/mol)
1	H25-N1-C2-C3 -94°; C4-C5-O6-C7 -3°; C5-O6-C7-C8 167°; C5-N12-C13-N14 40°; C13-N14-C15-C16 48°	0.00
2	H25-N1-C2-C3 99°; C4-C5-O6-C7 38°; C5-O6-C7-C8 73°; C5-N12-C13-N14 -40°; C13-N14-C15-C16 -52°	0.05
3	H25-N1-C2-C3 116°; C4-C5-O6-C7 -33°; C5-O6-C7-C8 -175°; C5-N12-C13-N14 -140°; C13-N14-C15-C16 55°	0.38
4	H25-N1-C2-C3 -34°; C4-C5-O6-C7 -3°; C5-O6-C7-C8 81°; C5-N12-C13-N14 -40°; C13-N14-C15-C16 -48°	2.02

CC(=O)N(c1nnco1)C(F)F

conformer	shape	relative energy (kcal/mol)
1	C1-C2-N4-C5 -1°; C2-N4-C5-N6 0°; C2-N4-C10-F11 -122°	0.00
2	C1-C2-N4-C5 177°; C2-N4-C5-N6 132°; C2-N4-C10-F11 -53°	0.79
3	C1-C2-N4-C5 -1°; C2-N4-C5-N6 -179°; C2-N4-C10-F11 120°	3.85
4	C1-C2-N4-C5 -3°; C2-N4-C5-N6 0°; C2-N4-C10-F11 61°	4.20
5	C1-C2-N4-C5 179°; C2-N4-C5-N6 2°; C2-N4-C10-F11 -58°	7.03